# Enthalpies of isomers of C16H24N2O2S (computed, isolated molecules, 298.15 K, ±1.3 kJ/mol)

isomer: relative enthalpy (kJ/mol)
C=C[C@@H]1CCC[C@@H](C(=O)[C@H]2C[C@@H](OCC)C[C@@]2(S)C#N)N1: 0.0
C=C[C@@H]1CCC[C@H](C(=O)[C@@H]2C[C@@H](OCC)C[C@@]2(S)C#N)N1: 0.4
C=C[C@@H]1CCC[C@@H](C(=O)[C@H]2C[C@@H](OCC)C[C@]2(S)C#N)N1: 3.9
C=C[C@@H]1CCC[C@@H](C(=O)[C@H]2C[C@H](OCC)C[C@@]2(S)C#N)N1: 5.9